Electron affinities of radicals (calculated, isolated molecules, 298.15 K, ±2 kJ/mol):

{"radical": "[CH2]C(=O)CC1OC1C1CCC1", "anion": "[CH2-]C(=O)CC1OC1C1CCC1", "electron_affinity_kj_per_mol": 200.9}
{"radical": "CC(=O)[CH]C1OC1C1CCC1", "anion": "CC(=O)[CH-]C1OC1C1CCC1", "electron_affinity_kj_per_mol": 201.5}
{"radical": "O=C[CH]C(S)CF", "anion": "O=C[CH-]C(S)CF", "electron_affinity_kj_per_mol": 227.0}
{"radical": "O=CCC([S])CF", "anion": "O=CCC([S-])CF", "electron_affinity_kj_per_mol": 266.0}